Computed bonds broken and formed (isolated molecules, 298.15 K, bond dissociation enthalpies in kJ/mol, machine-learned potential, ±2 kJ/mol)

COCC(C)CCc1ccccc1 + ammonia, N → CON + CC(C)CCc1ccccc1
Broken: O-C in COCC(C)CCc1ccccc1 360, N-H in ammonia, N 449
Formed: O-N in CON 231, C-H in CC(C)CCc1ccccc1 425
ΔH = 809 - 656 = 153 kJ/mol